**Electron affinities of radicals, computed (isolated molecules, 298.15 K, from a machine-learned potential, ±2 kJ/mol)**

| radical | anion | electron affinity (kJ/mol) |
| --- | --- | --- |
| [NH]N1CC(C2CC2)CC1=O | [NH-]N1CC(C2CC2)CC1=O | 90 |
| CC(=O)[CH]NCC(C)C | CC(=O)[CH-]NCC(C)C | 107 |
| CC(=O)OCC(N)CC[NH] | CC(=O)OCC(N)CC[NH-] | 115 |
| CC(=O)C[N]CC(C)C | CC(=O)C[N-]CC(C)C | 125 |
| CC(=O)OCC([NH])CCN | CC(=O)OCC([NH-])CCN | 133 |
| NN1CC(C2CC2)[CH]C1=O | NN1CC(C2CC2)[CH-]C1=O | 165 |
| [CH2]C(=O)CNCC(C)C | [CH2-]C(=O)CNCC(C)C | 198 |
| [CH2]C(=O)OCC(N)CCN | [CH2-]C(=O)OCC(N)CCN | 198 |
| COC1=N[N]C(F)=C1 | COc1cc(F)[n-]n1 | 268 |
| CS(=O)(=O)[CH]OC(=O)CC#N | CS(=O)(=O)[CH-]OC(=O)CC#N | 268 |
| [CH2]S(=O)(=O)COC(=O)CC#N | [CH2-]S(=O)(=O)COC(=O)CC#N | 276 |
| [C]#CC1CCCCC1N(C)C | [C-]#CC1CCCCC1N(C)C | 286 |
| CS(=O)(=O)COC(=O)[CH]C#N | CS(=O)(=O)COC(=O)[CH-]C#N | 342 |